## Vibrations of O=C(Cc1ccc[nH]1)c1ccc2cccnc2c1, C15H12N2O (calculated, gas phase, harmonic)

Vibrational wavenumbers, cm⁻¹: 19, 28, 51, 84, 106, 152, 185, 228, 237, 314, 349, 382, 403, 455, 480, 495, 531, 537, 580, 615, 627, 634, 648, 672, 693, 726, 775, 783, 796, 802, 831, 865, 875, 898, 901, 924, 949, 962, 970, 978, 995, 1004, 1039, 1048, 1049, 1110, 1135, 1141, 1153, 1166, 1211, 1246, 1255, 1274, 1302, 1303, 1334, 1359, 1384, 1422, 1446, 1470, 1476, 1482, 1492, 1510, 1539, 1610, 1618, 1643, 1667, 1722, 3060, 3135, 3166, 3179, 3183, 3209, 3212, 3214, 3243, 3258, 3277, 3655
Zero-point energy: 621.7 kJ/mol
Entropy at 298.15 K (vibrations below 60 cm^-1 counted as 60): 497.3 J/(mol K)
Rotational constants (GHz): 0.840, 0.244, 0.206